Bond dissociation enthalpies, computed (gas phase, 298.15 K, some bonds left out, machine-learned potential, ±2 kJ/mol)

N#CN1CCN(Br)CC1

bond	radicals formed	bond dissociation enthalpy (kJ/mol)
C-N	[C]#N + BrN1CC[N]CC1	459.4
C-H	N#CN1[CH]CN(Br)CC1 + hydrogen atom, [H]	400.6
Br-N	N#CN1CC[N]CC1 + bromine atom, [Br]	199.7

CSc1cscc1C=O

bond	radicals formed	bond dissociation enthalpy (kJ/mol)
C-H	CSc1[c]scc1C=O + hydrogen atom, [H]	490.7
C-H	CSc1cs[c]c1C=O + hydrogen atom, [H]	490.7
C-C	CSc1[c]csc1 + formyl radical, [CH]=O	422.3
C-H	[CH2]Sc1cscc1C=O + hydrogen atom, [H]	393.8
C-H	CSc1cscc1[C]=O + hydrogen atom, [H]	376.9
C-S	C[S] + O=Cc1[c]csc1	369.5
C-S	methyl radical, [CH3] + O=Cc1cscc1[S]	273.8

CSCS(=O)(=O)NCC(=O)O

bond	radicals formed	bond dissociation enthalpy (kJ/mol)
O-H	CSCS(=O)(=O)NCC([O])=O + hydrogen atom, [H]	474.9
C-O	CSCS(=O)(=O)NC[C]=O + hydroxyl radical, [OH]	460.1
N-H	CSCS(=O)(=O)[N]CC(=O)O + hydrogen atom, [H]	445.3
C-H	[CH2]SCS(=O)(=O)NCC(=O)O + hydrogen atom, [H]	409.7
C-H	CS[CH]S(=O)(=O)NCC(=O)O + hydrogen atom, [H]	398.4
C-N	CSCS([NH])(=O)=O + [CH2]C(=O)O	365.1
C-C	[CH2]NS(=O)(=O)CSC + O=[C]O	364.7
C-H	CSCS(=O)(=O)N[CH]C(=O)O + hydrogen atom, [H]	359.2
C-S	C[S] + [CH2]S(=O)(=O)NCC(=O)O	317.4
C-S	methyl radical, [CH3] + O=C(O)CNS(=O)(=O)C[S]	317.3
N-S	CSC[S](=O)=O + [NH]CC(=O)O	313.1
C-S	[CH2]SC + O=C(O)CN[S](=O)=O	283.1

N#Cc1ccc(C(O)CC=O)cc1

bond	radicals formed	bond dissociation enthalpy (kJ/mol)
C-C	[C]#N + O=CCC(O)c1cc[c]cc1	561.4
C-H	N#Cc1c[c]c(C(O)CC=O)cc1 + hydrogen atom, [H]	479.8
C-H	N#Cc1[c]cc(C(O)CC=O)cc1 + hydrogen atom, [H]	478.4
O-H	N#Cc1ccc(C([O])CC=O)cc1 + hydrogen atom, [H]	455.4
C-C	N#Cc1cc[c]cc1 + O=CC[CH]O	416.9
C-H	N#Cc1ccc(C(O)[CH]C=O)cc1 + hydrogen atom, [H]	392.0
C-H	N#Cc1ccc(C(O)C[C]=O)cc1 + hydrogen atom, [H]	377.8
C-C	[CH2]C(O)c1ccc(C#N)cc1 + formyl radical, [CH]=O	361.2
C-O	N#Cc1ccc([CH]CC=O)cc1 + hydroxyl radical, [OH]	355.8
C-H	N#Cc1ccc([C](O)CC=O)cc1 + hydrogen atom, [H]	342.6
C-C	N#Cc1ccc([CH]O)cc1 + [CH2]C=O	285.1

CC(=O)NC1CCC(Br)C1

bond	radicals formed	bond dissociation enthalpy (kJ/mol)
C-H	[CH2]C(=O)NC1CCC(Br)C1 + hydrogen atom, [H]	411.8
C-H	CC(=O)NC1[CH]CC(Br)C1 + hydrogen atom, [H]	408.1
C-N	acetyl radical, C[C]=O + [NH]C1CCC(Br)C1	405.3
C-H	CC(=O)NC1CC[C](Br)C1 + hydrogen atom, [H]	404.2
C-H	CC(=O)NC1[CH]C(Br)CC1 + hydrogen atom, [H]	395.9
C-N	CC([NH])=O + BrC1C[CH]CC1	393.7
C-H	CC(=O)NC1C[CH]C(Br)C1 + hydrogen atom, [H]	392.0
C-H	CC(=O)N[C]1CCC(Br)C1 + hydrogen atom, [H]	387.3
C-C	methyl radical, [CH3] + O=[C]NC1CCC(Br)C1	370.5
C-Br	CC(=O)NC1C[CH]CC1 + bromine atom, [Br]	291.1

CC(N)S(C)(=O)=O

bond	radicals formed	bond dissociation enthalpy (kJ/mol)
C-H	[CH2]S(=O)(=O)C(C)N + hydrogen atom, [H]	435.4
N-H	CC([NH])S(C)(=O)=O + hydrogen atom, [H]	427.6
C-H	[CH2]C(N)S(C)(=O)=O + hydrogen atom, [H]	425.2
C-H	C[C](N)S(C)(=O)=O + hydrogen atom, [H]	372.1
C-N	C[CH]S(C)(=O)=O + amino radical, [NH2]	372.0
C-C	methyl radical, [CH3] + CS(=O)(=O)[CH]N	342.1
C-S	CC(N)[S](=O)=O + methyl radical, [CH3]	284.3
C-S	C[CH]N + C[S](=O)=O	280.9

CC(=O)Nc1cccc(C=CCC(C)C)c1

bond	radicals formed	bond dissociation enthalpy (kJ/mol)
C-C	CC(=O)Nc1c[c]ccc1 + [CH]=CCC(C)C	490.2
C-H	CC(=O)Nc1[c]ccc(C=CCC(C)C)c1 + hydrogen atom, [H]	473.8
C-H	CC(=O)Nc1cc[c]c(C=CCC(C)C)c1 + hydrogen atom, [H]	472.8
C-H	CC(=O)Nc1c[c]cc(C=CCC(C)C)c1 + hydrogen atom, [H]	471.7
C-H	CC(=O)Nc1[c]c(C=CCC(C)C)ccc1 + hydrogen atom, [H]	469.6
C-N	CC([NH])=O + CC(C)CC=Cc1c[c]ccc1	459.6
C-H	CC(=O)Nc1cccc(C=[C]CC(C)C)c1 + hydrogen atom, [H]	452.0
C-H	CC(=O)Nc1cccc([C]=CCC(C)C)c1 + hydrogen atom, [H]	437.4
C-C	[CH]=Cc1cccc(NC(C)=O)c1 + [CH2]C(C)C	425.3
C-H	[CH2]C(C)CC=Cc1cccc(NC(C)=O)c1 + hydrogen atom, [H]	425.3
C-H	[CH2]C(=O)Nc1cccc(C=CCC(C)C)c1 + hydrogen atom, [H]	410.8
C-H	C[C](C)CC=Cc1cccc(NC(C)=O)c1 + hydrogen atom, [H]	406.7
N-H	CC(=O)[N]c1cccc(C=CCC(C)C)c1 + hydrogen atom, [H]	402.9
C-C	C[CH]CC=Cc1cccc(NC(C)=O)c1 + methyl radical, [CH3]	373.4
C-C	methyl radical, [CH3] + CC(C)CC=Cc1cccc(N[C]=O)c1	367.0
C-N	acetyl radical, C[C]=O + CC(C)CC=Cc1cccc([NH])c1	347.8
C-H	CC(=O)Nc1cccc(C=C[CH]C(C)C)c1 + hydrogen atom, [H]	343.4
C-C	[CH2]C=Cc1cccc(NC(C)=O)c1 + isopropyl radical, C[CH]C	289.6

CN(C)c1cc(Cc2ccccc2)on1

bond	radicals formed	bond dissociation enthalpy (kJ/mol)
C-H	CN(C)c1[c]c(Cc2ccccc2)on1 + hydrogen atom, [H]	504.8
C-H	CN(C)c1cc(Cc2cc[c]cc2)on1 + hydrogen atom, [H]	472.8
C-H	CN(C)c1cc(Cc2[c]cccc2)on1 + hydrogen atom, [H]	472.5
C-H	CN(C)c1cc(Cc2c[c]ccc2)on1 + hydrogen atom, [H]	471.5
C-N	C[N]C + [c]1cc(Cc2ccccc2)on1	428.2
C-C	CN(C)c1c[c]on1 + benzyl radical, [CH2]c1ccccc1	414.0
C-H	[CH2]N(C)c1cc(Cc2ccccc2)on1 + hydrogen atom, [H]	384.5
C-C	[CH2]c1cc(N(C)C)no1 + phenyl radical, [c]1ccccc1	380.5
C-H	CN(C)c1cc([CH]c2ccccc2)on1 + hydrogen atom, [H]	343.9
C-N	methyl radical, [CH3] + C[N]c1cc(Cc2ccccc2)on1	313.6